Conformers, computed (gas phase, atoms numbered as in the SMILES, hydrogens last, ±0.1 kcal/mol)

C1CC[C@@H]2[C@H](C1)CC[C@@H]1C[C@@H]12:

conformer	shape	ΔE (kcal/mol)
1	differs in other angles	0.00
2	differs in other angles	1.97
3	differs in other angles	3.37
4	differs in other angles	5.59

COc1ccnc(CCO)c1C(=O)O:

conformer	shape	ΔE (kcal/mol)
1	C1-O2-C3-C4 1°; N6-C7-C8-C9 -21°; C7-C8-C9-O10 69°; C8-C9-O10-H24 -61°; C7-C11-C12-O13 58°; hydrogen bond O10-H···N6 2.05 Å	0.00
2	C1-O2-C3-C4 -1°; N6-C7-C8-C9 14°; C7-C8-C9-O10 -66°; C8-C9-O10-H24 63°; C7-C11-C12-O13 66°; hydrogen bond O10-H···N6 2.06 Å	0.06
3	C1-O2-C3-C4 -1°; N6-C7-C8-C9 79°; C7-C8-C9-O10 56°; C8-C9-O10-H24 39°; C7-C11-C12-O13 29°; hydrogen bond O10-H···O13 1.95 Å	0.51
4	C1-O2-C3-C4 0°; N6-C7-C8-C9 16°; C7-C8-C9-O10 -69°; C8-C9-O10-H24 63°; C7-C11-C12-O13 -24°; hydrogen bond O10-H···N6 2.08 Å	1.23
5	C1-O2-C3-C4 -1°; N6-C7-C8-C9 97°; C7-C8-C9-O10 67°; C8-C9-O10-H24 59°; C7-C11-C12-O13 -45°	2.12